**Conformers, computed (gas phase, atoms numbered as in the SMILES, hydrogens last, ±0.1 kcal/mol)**

C=C[C@@H]1C[C@@H]2CO[C@@H](CS[C@@H]3C[C@H]4CCCC[C@H]4CCO3)[C@H]2N1:

| conformer | shape | ΔE (kcal/mol) |
| --- | --- | --- |
| 1 | C1-C2-C3-C4 -125°; O7-C8-C9-S10 -59°; C8-C9-S10-C11 -84°; C9-S10-C11-C12 -168°; C12 on C13 axial; C19 on C18 equatorial | 0.00 |
| 2 | C1-C2-C3-C4 108°; O7-C8-C9-S10 -59°; C8-C9-S10-C11 87°; C9-S10-C11-C12 -167°; C12 on C13 axial; C19 on C18 equatorial | 1.55 |
| 3 | C1-C2-C3-C4 -17°; O7-C8-C9-S10 175°; C8-C9-S10-C11 45°; C9-S10-C11-C12 174°; C12 on C13 axial; C19 on C18 equatorial | 2.79 |
| 4 | C1-C2-C3-C4 126°; O7-C8-C9-S10 66°; C8-C9-S10-C11 179°; C9-S10-C11-C12 -179°; C12 on C13 axial; C19 on C18 equatorial | 2.96 |
| 5 | C1-C2-C3-C4 -108°; O7-C8-C9-S10 52°; C8-C9-S10-C11 90°; C9-S10-C11-C12 159°; C12 on C13 axial; C19 on C18 equatorial; hydrogen bond N23-H···O21 2.15 Å | 3.02 |

C=C[C@@H]1C[C@@H]2CO[C@@H](CS[C@H]3C[C@@H]4CCCC[C@@H]4CCO3)[C@H]2N1:

| conformer | shape | ΔE (kcal/mol) |
| --- | --- | --- |
| 1 | C1-C2-C3-C4 125°; O7-C8-C9-S10 -146°; C8-C9-S10-C11 -75°; C9-S10-C11-C12 177°; C12 on C13 equatorial; C19 on C18 axial; hydrogen bond N23-H···O21 2.11 Å | 0.00 |
| 2 | C1-C2-C3-C4 125°; O7-C8-C9-S10 -146°; C8-C9-S10-C11 -77°; C9-S10-C11-C12 -177°; C12 on C13 axial; C19 on C18 equatorial; hydrogen bond N23-H···O21 2.11 Å | 3.51 |
| 3 | C1-C2-C3-C4 124°; O7-C8-C9-S10 55°; C8-C9-S10-C11 132°; C9-S10-C11-C12 -176°; C12 on C13 axial; C19 on C18 equatorial; hydrogen bond N23-H···O21 2.07 Å | 4.47 |
| 4 | C1-C2-C3-C4 124°; O7-C8-C9-S10 -170°; C8-C9-S10-C11 167°; C9-S10-C11-C12 170°; C12 on C13 equatorial; C19 on C18 axial | 5.71 |

C=C[C@@H]1C[C@@H]2CO[C@H](CS[C@@H]3C[C@H]4CCCC[C@@H]4CCO3)[C@H]2N1:

| conformer | shape | ΔE (kcal/mol) |
| --- | --- | --- |
| 1 | C1-C2-C3-C4 124°; O7-C8-C9-S10 -61°; C8-C9-S10-C11 85°; C9-S10-C11-C12 177°; C12 on C13 equatorial; C19 on C18 equatorial | 0.00 |
| 2 | C1-C2-C3-C4 124°; O7-C8-C9-S10 66°; C8-C9-S10-C11 -179°; C9-S10-C11-C12 -165°; C12 on C13 equatorial; C19 on C18 equatorial | 1.73 |
| 3 | C1-C2-C3-C4 -124°; O7-C8-C9-S10 -62°; C8-C9-S10-C11 90°; C9-S10-C11-C12 -166° | 2.39 |
| 4 | C1-C2-C3-C4 124°; O7-C8-C9-S10 77°; C8-C9-S10-C11 -68°; C9-S10-C11-C12 -63°; C12 on C13 equatorial; C19 on C18 equatorial | 3.39 |
| 5 | C1-C2-C3-C4 -12°; O7-C8-C9-S10 174°; C8-C9-S10-C11 82°; C9-S10-C11-C12 178° | 3.96 |

C=C[C@@H]1C[C@@H]2Cc3[nH]ncc3CC[C@@H]2[C@@H]1NC(=O)c1ccccc1:

| conformer | shape | ΔE (kcal/mol) |
| --- | --- | --- |
| 1 | C1-C2-C3-C4 -3°; C14-C15-N16-C17 97°; C15-N16-C17-O18 -9°; N16-C17-C19-C20 21° | 0.00 |
| 2 | C1-C2-C3-C4 -137°; C14-C15-N16-C17 73°; C15-N16-C17-O18 -1°; N16-C17-C19-C20 -158° | 0.75 |
| 3 | C1-C2-C3-C4 -121°; C14-C15-N16-C17 106°; C15-N16-C17-O18 1°; N16-C17-C19-C20 28° | 1.19 |
| 4 | C1-C2-C3-C4 11°; C14-C15-N16-C17 76°; C15-N16-C17-O18 6°; N16-C17-C19-C20 161° | 2.20 |